# Enthalpies of homolysis of COc1cc(Sc2cccc(S(N)(=O)=O)c2)cnc1C(C)C (computed, isolated molecules, 298.15 K, machine-learned potential, ±3 kJ/mol)

bond: radicals formed; enthalpy of homolysis (kJ/mol)
C-O: methyl radical ([CH3]) + CC(C)c1ncc(Sc2cccc(S(N)(=O)=O)c2)cc1[O]; 275.2
C-C: C[CH]c1ncc(Sc2cccc(S(N)(=O)=O)c2)cc1OC + methyl radical ([CH3]); 314.5
N-S: COc1cc(Sc2cccc([S](=O)=O)c2)cnc1C(C)C + amino radical ([NH2]); 321.3
C-S: COc1cc([S])cnc1C(C)C + NS(=O)(=O)c1c[c]ccc1; 339.8
C-S: COc1c[c]cnc1C(C)C + NS(=O)(=O)c1cccc([S])c1; 349.2
C-S: COc1cc(Sc2c[c]ccc2)cnc1C(C)C + N[S](=O)=O; 356.5
C-H: COc1cc(Sc2cccc(S(N)(=O)=O)c2)cnc1[C](C)C + hydrogen atom ([H]); 367.2
C-H: [CH2]Oc1cc(Sc2cccc(S(N)(=O)=O)c2)cnc1C(C)C + hydrogen atom ([H]); 410.2
C-C: COc1[c]ncc(Sc2cccc(S(N)(=O)=O)c2)c1 + isopropyl radical (C[CH]C); 411.5
C-O: methoxy radical (C[O]) + CC(C)c1[c]cc(Sc2cccc(S(N)(=O)=O)c2)cn1; 426.4
C-H: [CH2]C(C)c1ncc(Sc2cccc(S(N)(=O)=O)c2)cc1OC + hydrogen atom ([H]); 426.7
N-H: COc1cc(Sc2cccc(S([NH])(=O)=O)c2)cnc1C(C)C + hydrogen atom ([H]); 444.6
C-H: COc1cc(Sc2cccc(S(N)(=O)=O)c2)[c]nc1C(C)C + hydrogen atom ([H]); 456.0
C-H: COc1[c]c(Sc2cccc(S(N)(=O)=O)c2)cnc1C(C)C + hydrogen atom ([H]); 471.1
C-H: COc1cc(Sc2[c]c(S(N)(=O)=O)ccc2)cnc1C(C)C + hydrogen atom ([H]); 473.0
C-H: COc1cc(Sc2c[c]cc(S(N)(=O)=O)c2)cnc1C(C)C + hydrogen atom ([H]); 473.1
C-H: COc1cc(Sc2[c]ccc(S(N)(=O)=O)c2)cnc1C(C)C + hydrogen atom ([H]); 475.5
C-H: COc1cc(Sc2cc[c]c(S(N)(=O)=O)c2)cnc1C(C)C + hydrogen atom ([H]); 483.1